Deprotonation enthalpies (computed, gas phase, 298.15 K, machine-learned potential, ±0.4 kcal/mol)

OC=CP

ion formed	atom	deprotonation enthalpy (kcal/mol)
[O-]C=CP	O	345.1

OCC=CP

ion formed	atom	deprotonation enthalpy (kcal/mol)
[O-]CC=CP	O	363.8

C=CCC=CS

ion formed	atom	deprotonation enthalpy (kcal/mol)
C=CCC=C[S-]	S	341.4

CC#CC=CS

ion formed	atom	deprotonation enthalpy (kcal/mol)
CC#CC=C[S-]	S	340.8